Electron affinities of radicals, computed (gas phase, 298.15 K, machine-learned potential, ±0.019 eV)

radical	anion	electron affinity (eV)
[C]#CCC#CCBr	[C-]#CCC#CCBr	3.205